# Proton affinities, calculated (gas phase, 298.15 K, ±2 kJ/mol)

## C=CCCC(Br)NC(C)=O

ion formed: atom; proton affinity (kJ/mol)
C=CCCC(Br)NC(C)=[OH+]: O; 890

## C=CC(OCC=Cc1ccncc1)C(F)F

C=CC(OCC=Cc1cc[nH+]cc1)C(F)F: N; 967
C=CC([OH+]CC=Cc1ccncc1)C(F)F: O; 810

## CCc1cc(C#N)nc(C(=O)OC)c1

CCc1cc(C#N)[nH+]c(C(=O)OC)c1: N; 909
CCc1cc(C#N)nc(C(=[OH+])OC)c1: O; 861
CCc1cc(C#[NH+])nc(C(=O)OC)c1: N; 806
CCc1cc(C#N)nc(C(=O)[OH+]C)c1: O; 794